**Computed bond dissociation enthalpy by substituent (isolated molecules, 298.15 K, ±0.5 kcal/mol)**

| substituent | molecule | product | bond dissociation enthalpy (kcal/mol) |
| --- | --- | --- | --- |
| phenyl | OCc1cccc(-c2ccccc2)c1 | OCc1[c]ccc(-c2ccccc2)c1 + [H] | 112.2 |
| 2-hydroxyethyl | OCCc1cccc(CO)c1 | OCCc1cc[c]c(CO)c1 + [H] | 113.0 |
| benzyl | OCc1cccc(Cc2ccccc2)c1 | OCc1[c]ccc(Cc2ccccc2)c1 + [H] | 113.0 |
| methylsulfonyl | CS(=O)(=O)c1cccc(CO)c1 | CS(=O)(=O)c1cc[c]c(CO)c1 + [H] | 113.0 |
| methoxycarbonyl | COC(=O)c1cccc(CO)c1 | COC(=O)c1cc[c]c(CO)c1 + [H] | 113.0 |
| trifluoromethyl | OCc1cccc(C(F)(F)F)c1 | OCc1[c]ccc(C(F)(F)F)c1 + [H] | 113.0 |
| cyclopropyl | OCc1cccc(C2CC2)c1 | OCc1[c]ccc(C2CC2)c1 + [H] | 113.1 |
| methyl | Cc1cccc(CO)c1 | Cc1cc[c]c(CO)c1 + [H] | 113.1 |
| chloro | OCc1cccc(Cl)c1 | OCc1[c]ccc(Cl)c1 + [H] | 113.3 |
| methylthio | CSc1cccc(CO)c1 | CSc1cc[c]c(CO)c1 + [H] | 113.4 |
| methoxy | COc1cccc(CO)c1 | COc1cc[c]c(CO)c1 + [H] | 113.7 |
| dimethylamino | CN(C)c1cccc(CO)c1 | CN(C)c1cc[c]c(CO)c1 + [H] | 113.8 |

| substituent | molecule | product | bond dissociation enthalpy (kcal/mol) |
| --- | --- | --- | --- |
| amino | C#Cc1ccc2ccc(N)nc2c1 | C#Cc1[c]c2nc(N)ccc2cc1 + [H] | 116.0 |
| cyclopropyl | C#Cc1ccc2ccc(C3CC3)nc2c1 | C#Cc1[c]c2nc(C3CC3)ccc2cc1 + [H] | 116.1 |
| acetamido | C#Cc1ccc2ccc(NC(C)=O)nc2c1 | C#Cc1[c]c2nc(NC(C)=O)ccc2cc1 + [H] | 116.1 |
| tert-butyl | C#Cc1ccc2ccc(C(C)(C)C)nc2c1 | C#Cc1[c]c2nc(C(C)(C)C)ccc2cc1 + [H] | 116.1 |
| ethyl | C#Cc1ccc2ccc(CC)nc2c1 | C#Cc1[c]c2nc(CC)ccc2cc1 + [H] | 116.1 |
| carboxy | C#Cc1ccc2ccc(C(=O)O)nc2c1 | C#Cc1[c]c2nc(C(=O)O)ccc2cc1 + [H] | 116.3 |
| acetoxy | C#Cc1ccc2ccc(OC(C)=O)nc2c1 | C#Cc1[c]c2nc(OC(C)=O)ccc2cc1 + [H] | 116.4 |
| methylsulfonyl | C#Cc1ccc2ccc(S(C)(=O)=O)nc2c1 | C#Cc1[c]c2nc(S(C)(=O)=O)ccc2cc1 + [H] | 116.4 |
| methoxycarbonyl | C#Cc1ccc2ccc(C(=O)OC)nc2c1 | C#Cc1[c]c2nc(C(=O)OC)ccc2cc1 + [H] | 116.5 |
| chloro | C#Cc1ccc2ccc(Cl)nc2c1 | C#Cc1[c]c2nc(Cl)ccc2cc1 + [H] | 116.5 |
| bromo | C#Cc1ccc2ccc(Br)nc2c1 | C#Cc1[c]c2nc(Br)ccc2cc1 + [H] | 116.6 |
| cyano | C#Cc1ccc2ccc(C#N)nc2c1 | C#Cc1[c]c2nc(C#N)ccc2cc1 + [H] | 116.8 |

| substituent | molecule | product | bond dissociation enthalpy (kcal/mol) |
| --- | --- | --- | --- |
| hydroxy | OC1=CC1CF | OC1=C[C]1CF + [H] | 97.0 |
| trifluoromethoxy | FCC1C=C1OC(F)(F)F | FC[C]1C=C1OC(F)(F)F + [H] | 98.8 |
| cyclopropyl | FCC1C=C1C1CC1 | FC[C]1C=C1C1CC1 + [H] | 99.0 |
| 4-cyanophenyl | N#Cc1ccc(C2=CC2CF)cc1 | N#Cc1ccc(C2=C[C]2CF)cc1 + [H] | 99.1 |
| H | FCC1C=C1 | FC[C]1C=C1 + [H] | 99.6 |
| trimethylsilyl | C[Si](C)(C)C1=CC1CF | C[Si](C)(C)C1=C[C]1CF + [H] | 100.2 |